Distorted molecules: calculated positions (Å) and forces (kcal/mol/Å, ±0.2); atoms in the order of the SMILES, hydrogens last

Cc1ccc(COCC(F)(F)F)cc1:

Energy above the relaxed shape: 139.3 kcal/mol

atom x y z Fx Fy Fz
C1 -2.424 1.093 2.940 198.4 107.7 89.5
C2 -1.512 1.056 1.793 -4.7 -43.8 -85.3
C3 -2.052 0.505 0.499 23.1 64.0 170.2
C4 -1.145 0.454 -0.443 -411.9 -125.8 -183.9
C5 -0.004 0.681 -0.529 437.7 87.8 -72.5
C6 1.084 0.669 -1.705 -143.6 -115.8 -43.0
O7 2.171 -0.151 -1.423 15.3 36.6 -14.7
C8 1.879 -1.393 -1.023 46.3 -108.8 -5.9
C9 1.653 -2.500 -2.166 51.4 8.9 37.0
F10 2.617 -2.563 -3.076 25.1 2.9 4.0
F11 0.616 -2.205 -2.866 -61.2 -15.2 -10.8
F12 1.664 -3.779 -1.578 -22.6 46.2 -17.9
C13 0.630 1.072 0.559 44.5 92.9 156.4
C14 -0.142 1.414 1.746 -30.2 -61.2 -50.1
H15 -1.882 0.896 3.996 -15.1 -9.7 -52.8
H16 -3.222 0.610 2.975 -156.8 -96.7 -10.8
H17 -2.557 2.121 3.206 -21.6 22.3 -7.4
H18 -3.078 0.340 0.556 -31.8 -16.0 -21.3
H19 -1.664 0.138 -1.509 25.7 10.3 48.1
H20 1.374 1.527 -2.161 26.8 66.5 -5.7
H21 0.343 0.207 -2.632 48.6 17.0 44.6
H22 1.050 -1.493 -0.380 -27.5 2.3 17.7
H23 2.751 -1.895 -0.492 -17.5 27.4 -8.9
H24 1.701 1.431 0.662 -29.0 -22.6 -14.9
H25 0.293 1.531 2.673 30.7 22.6 38.2

CC(C)[C@H](Br)CCS(C)(=O)=O:

Energy above the relaxed shape: 12.3 kcal/mol

atom x y z Fx Fy Fz
C1 1.538 -1.353 2.941 -54.0 -86.7 -19.1
C2 0.759 -1.483 1.586 -20.1 22.1 40.7
C3 -0.516 -2.310 1.764 -2.8 31.2 0.7
C4 0.516 -0.097 0.994 -13.8 6.2 19.0
Br5 -0.606 1.037 2.238 6.3 -7.0 -5.7
C6 -0.173 -0.129 -0.339 34.3 38.8 -20.0
C7 -0.177 1.264 -1.044 -21.8 -3.6 31.1
S8 -0.773 1.099 -2.684 59.3 -0.9 -12.4
C9 -0.761 2.754 -3.293 -71.3 -12.1 -0.7
O10 -2.076 0.599 -2.634 -62.6 -13.6 2.4
O11 0.203 0.339 -3.422 1.1 8.4 1.2
H12 1.826 -2.418 3.220 -3.3 30.8 -2.8
H13 0.902 -0.972 3.725 -1.2 6.7 2.1
H14 2.377 -0.803 2.779 55.7 38.5 -1.8
H15 1.356 -1.966 0.859 22.8 -13.8 -16.9
H16 -1.070 -2.417 0.842 -0.3 -4.7 -6.2
H17 -0.282 -3.263 2.167 4.6 -21.1 6.0
H18 -1.180 -1.797 2.464 0.8 -1.6 1.2
H19 1.449 0.473 1.000 -3.7 -2.8 -6.7
H20 -1.151 -0.515 -0.329 -28.6 -9.0 8.0
H21 0.414 -0.781 -0.953 9.8 -13.9 -12.4
H22 0.810 1.705 -1.116 4.0 1.3 4.6
H23 -0.885 1.916 -0.472 16.1 -6.0 -13.5
H24 -1.141 2.695 -4.326 3.8 -0.3 9.2
H25 0.200 3.116 -3.282 49.9 21.1 2.3
H26 -1.474 3.349 -2.679 14.9 -7.8 -10.4

C=Cc1nccc(-c2ccc(N)cc2)n1:

Energy above the relaxed shape: 172.6 kcal/mol

atom x y z Fx Fy Fz
C1 0.945 -4.582 2.398 27.0 143.7 -179.9
C2 0.701 -3.136 2.243 -21.3 -108.9 -30.2
C3 0.570 -2.633 0.755 53.2 -31.7 36.8
N4 1.073 -3.412 -0.380 -53.9 65.3 86.0
C5 0.933 -2.629 -1.437 10.7 22.1 -3.8
C6 0.561 -1.263 -1.538 3.9 -2.4 6.3
C7 0.211 -0.551 -0.278 75.5 -284.0 -106.5
C8 -0.024 0.696 -0.382 -82.1 213.1 -77.4
C9 -0.129 1.408 0.783 -57.1 125.9 -68.9
C10 -0.714 2.770 0.683 49.1 -58.5 144.9
C11 -1.093 3.434 -0.444 2.3 109.6 137.9
N12 -1.343 4.845 -0.376 78.8 -108.1 169.3
C13 -0.960 2.776 -1.507 31.5 -161.9 -253.9
C14 -0.456 1.327 -1.712 11.7 228.4 392.5
N15 0.223 -1.365 0.804 -10.7 35.6 -0.3
H16 1.422 -5.162 1.431 -37.1 35.2 62.3
H17 0.900 -4.984 3.272 -3.1 -61.0 120.1
H18 0.251 -2.473 3.082 23.4 -28.3 -40.1
H19 1.344 -3.118 -2.264 4.2 -8.1 -40.6
H20 0.673 -0.813 -2.612 -7.5 -14.8 55.9
H21 0.294 0.977 1.605 10.4 -13.7 57.3
H22 -0.741 3.270 1.752 -2.3 -13.4 -54.7
H23 -1.725 5.158 -1.119 -85.0 74.3 -131.4
H24 -1.597 5.119 0.598 -1.4 2.4 -43.8
H25 -1.206 3.255 -2.510 5.1 -11.6 29.8
H26 -0.535 0.889 -2.466 -25.3 -149.3 -267.8

C#C/N=C/C=C/N:

Energy above the relaxed shape: 4.9 kcal/mol

atom x y z Fx Fy Fz
C1 1.712 -3.050 -2.062 -25.5 49.5 63.1
C2 1.332 -2.318 -1.150 6.3 -7.9 -17.8
N3 0.955 -1.542 -0.088 11.8 -36.9 -8.9
C4 0.258 -0.497 -0.297 -1.0 40.5 -11.5
C5 -0.161 0.388 0.776 22.8 -45.4 8.4
C6 -0.811 1.521 0.529 2.8 -14.6 -15.1
N7 -1.216 2.375 1.469 -32.6 55.9 -19.9
H8 1.998 -3.657 -2.836 11.2 -22.5 -27.6
H9 0.073 -0.131 -1.329 -4.3 -7.7 9.3
H10 0.097 0.050 1.797 -6.3 7.9 -14.6
H11 -1.022 1.795 -0.488 -2.3 3.6 -6.1
H12 -1.219 2.101 2.406 0.2 -10.0 29.9
H13 -1.954 3.032 1.194 17.1 -12.4 10.8